Conformers (calculated, isolated molecules, atoms numbered as in the SMILES, hydrogens last, ±0.1 kcal/mol)

C=CO[C@@H](Br)/C=C\CN:

{"conformer": "1", "shape": "C1-C2-O3-C4 -5°; C2-O3-C4-Br5 78°; O3-C4-C6-C7 146°; C6-C7-C8-N9 12°; C7-C8-N9-H18 -177°", "relative_energy_kcal_per_mol": 0.00}
{"conformer": "2", "shape": "C1-C2-O3-C4 -6°; C2-O3-C4-Br5 77°; O3-C4-C6-C7 156°; C6-C7-C8-N9 102°; C7-C8-N9-H18 60°", "relative_energy_kcal_per_mol": 0.06}
{"conformer": "3", "shape": "C1-C2-O3-C4 -6°; C2-O3-C4-Br5 77°; O3-C4-C6-C7 158°; C6-C7-C8-N9 114°; C7-C8-N9-H18 176°", "relative_energy_kcal_per_mol": 0.18}
{"conformer": "4", "shape": "C1-C2-O3-C4 -178°; C2-O3-C4-Br5 73°; O3-C4-C6-C7 148°; C6-C7-C8-N9 9°; C7-C8-N9-H18 67°", "relative_energy_kcal_per_mol": 0.62}
{"conformer": "5", "shape": "C1-C2-O3-C4 -176°; C2-O3-C4-Br5 70°; O3-C4-C6-C7 160°; C6-C7-C8-N9 113°; C7-C8-N9-H18 -67°", "relative_energy_kcal_per_mol": 0.88}

C=CO[C@@H](Br)/C=C\Cl:

{"conformer": "1", "shape": "C1-C2-O3-C4 -6°; C2-O3-C4-Br5 78°; O3-C4-C6-C7 143°", "relative_energy_kcal_per_mol": 0.00}
{"conformer": "2", "shape": "C1-C2-O3-C4 -173°; C2-O3-C4-Br5 71°; O3-C4-C6-C7 142°", "relative_energy_kcal_per_mol": 0.76}
{"conformer": "3", "shape": "C1-C2-O3-C4 -153°; C2-O3-C4-Br5 -66°; O3-C4-C6-C7 140°", "relative_energy_kcal_per_mol": 2.27}
{"conformer": "4", "shape": "C1-C2-O3-C4 4°; C2-O3-C4-Br5 158°; O3-C4-C6-C7 136°", "relative_energy_kcal_per_mol": 2.43}

C=CO[C@@H](Br)/C=C/F:

{"conformer": "1", "shape": "C1-C2-O3-C4 -5°; C2-O3-C4-Br5 77°; O3-C4-C6-C7 0°", "relative_energy_kcal_per_mol": 0.00}
{"conformer": "2", "shape": "C1-C2-O3-C4 -5°; C2-O3-C4-Br5 77°; O3-C4-C6-C7 128°", "relative_energy_kcal_per_mol": 0.11}
{"conformer": "3", "shape": "C1-C2-O3-C4 -172°; C2-O3-C4-Br5 72°; O3-C4-C6-C7 -1°", "relative_energy_kcal_per_mol": 0.56}
{"conformer": "4", "shape": "C1-C2-O3-C4 -170°; C2-O3-C4-Br5 71°; O3-C4-C6-C7 127°", "relative_energy_kcal_per_mol": 0.91}

C=CO[C@@H](Br)/C=C\F:

{"conformer": "1", "shape": "C1-C2-O3-C4 -6°; C2-O3-C4-Br5 77°; O3-C4-C6-C7 133°", "relative_energy_kcal_per_mol": 0.00}
{"conformer": "2", "shape": "C1-C2-O3-C4 -171°; C2-O3-C4-Br5 72°; O3-C4-C6-C7 136°", "relative_energy_kcal_per_mol": 0.70}
{"conformer": "3", "shape": "C1-C2-O3-C4 -154°; C2-O3-C4-Br5 -67°; O3-C4-C6-C7 127°", "relative_energy_kcal_per_mol": 2.12}
{"conformer": "4", "shape": "C1-C2-O3-C4 3°; C2-O3-C4-Br5 158°; O3-C4-C6-C7 129°", "relative_energy_kcal_per_mol": 2.47}
{"conformer": "5", "shape": "C1-C2-O3-C4 -7°; C2-O3-C4-Br5 78°; O3-C4-C6-C7 -8°", "relative_energy_kcal_per_mol": 2.90}

C=CO[C@@H](Br)/C=C/NC(C)=O:

{"conformer": "1", "shape": "C1-C2-O3-C4 -5°; C2-O3-C4-Br5 77°; O3-C4-C6-C7 129°; C6-C7-N8-C9 179°; C7-N8-C9-C10 -179°", "relative_energy_kcal_per_mol": 0.00}
{"conformer": "2", "shape": "C1-C2-O3-C4 -174°; C2-O3-C4-Br5 71°; O3-C4-C6-C7 129°; C6-C7-N8-C9 179°; C7-N8-C9-C10 -178°", "relative_energy_kcal_per_mol": 0.65}
{"conformer": "3", "shape": "C1-C2-O3-C4 173°; C2-O3-C4-Br5 71°; O3-C4-C6-C7 -2°; C6-C7-N8-C9 -179°; C7-N8-C9-C10 180°", "relative_energy_kcal_per_mol": 0.95}
{"conformer": "4", "shape": "C1-C2-O3-C4 171°; C2-O3-C4-Br5 70°; O3-C4-C6-C7 -5°; C6-C7-N8-C9 -1°; C7-N8-C9-C10 177°", "relative_energy_kcal_per_mol": 1.99}
{"conformer": "5", "shape": "C1-C2-O3-C4 -155°; C2-O3-C4-Br5 -68°; O3-C4-C6-C7 121°; C6-C7-N8-C9 179°; C7-N8-C9-C10 178°", "relative_energy_kcal_per_mol": 2.04}

C=CO[C@@H](Br)/C=C/OC(C)=O:

{"conformer": "1", "shape": "C1-C2-O3-C4 -5°; C2-O3-C4-Br5 77°; O3-C4-C6-C7 128°; C6-C7-O8-C9 180°; C7-O8-C9-C10 180°", "relative_energy_kcal_per_mol": 0.00}
{"conformer": "2", "shape": "C1-C2-O3-C4 -7°; C2-O3-C4-Br5 78°; O3-C4-C6-C7 1°; C6-C7-O8-C9 -176°; C7-O8-C9-C10 -179°", "relative_energy_kcal_per_mol": 0.16}
{"conformer": "3", "shape": "C1-C2-O3-C4 -176°; C2-O3-C4-Br5 71°; O3-C4-C6-C7 -2°; C6-C7-O8-C9 -179°; C7-O8-C9-C10 -179°", "relative_energy_kcal_per_mol": 0.73}
{"conformer": "4", "shape": "C1-C2-O3-C4 170°; C2-O3-C4-Br5 70°; O3-C4-C6-C7 128°; C6-C7-O8-C9 178°; C7-O8-C9-C10 179°", "relative_energy_kcal_per_mol": 0.81}
{"conformer": "5", "shape": "C1-C2-O3-C4 -157°; C2-O3-C4-Br5 -67°; O3-C4-C6-C7 121°; C6-C7-O8-C9 179°; C7-O8-C9-C10 180°", "relative_energy_kcal_per_mol": 2.00}